# Calculated conformers of CC(=O)N[C@H]1CC[C@H](NC(C)=O)CC1 (gas phase, atoms numbered as in the SMILES, hydrogens last, machine-learned potential, ±0.004 eV)

| conformer | shape | energy above the lowest (eV) |
| --- | --- | --- |
| 1 | C1-C2-N4-C5 -178°; C2-N4-C5-C6 77°; C7-C8-N9-C10 159°; C8-N9-C10-C11 178°; N4 on C5 equatorial; N9 on C8 equatorial | 0.000 |
| 2 | C1-C2-N4-C5 179°; C2-N4-C5-C6 78°; C7-C8-N9-C10 -64°; C8-N9-C10-C11 -179°; N4 on C5 equatorial; N9 on C8 equatorial | 0.102 |
| 3 | C1-C2-N4-C5 10°; C2-N4-C5-C6 87°; C7-C8-N9-C10 156°; C8-N9-C10-C11 179°; N4 on C5 equatorial; N9 on C8 equatorial | 0.134 |
| 4 | C1-C2-N4-C5 177°; C2-N4-C5-C6 159°; C7-C8-N9-C10 151°; C8-N9-C10-C11 -12°; N4 on C5 equatorial; N9 on C8 equatorial | 0.136 |